**Conformers (computed, isolated molecules, atoms numbered as in the SMILES, hydrogens last, machine-learned potential, ±0.4 kJ/mol)**

**NCSc1cc([N+](=O)[O-])c2c(O)ncnc2c1**

{"conformer": "1", "shape": "H18-N1-C2-S3 57°; N1-C2-S3-C4 69°; C2-S3-C4-C5 -168°; C5-C6-N7-O8 92°; C10-C11-O12-H23 -180°", "energy_above_the_lowest_kj_per_mol": 0.00}
{"conformer": "2", "shape": "H18-N1-C2-S3 60°; N1-C2-S3-C4 180°; C2-S3-C4-C5 179°; C5-C6-N7-O8 92°; C10-C11-O12-H23 -180°", "energy_above_the_lowest_kj_per_mol": 4.48}
{"conformer": "3", "shape": "H18-N1-C2-S3 -178°; N1-C2-S3-C4 -77°; C2-S3-C4-C5 23°; C5-C6-N7-O8 -71°; C10-C11-O12-H23 -179°", "energy_above_the_lowest_kj_per_mol": 6.41}

**NCSc1cccc(C(F)(F)F)c1**

{"conformer": "1", "shape": "H14-N1-C2-S3 -63°; N1-C2-S3-C4 66°; C2-S3-C4-C5 77°; C7-C8-C9-F10 -101°", "energy_above_the_lowest_kj_per_mol": 0.00}
{"conformer": "2", "shape": "H14-N1-C2-S3 63°; N1-C2-S3-C4 -63°; C2-S3-C4-C5 -68°; C7-C8-C9-F10 -96°", "energy_above_the_lowest_kj_per_mol": 0.23}
{"conformer": "3", "shape": "H14-N1-C2-S3 56°; N1-C2-S3-C4 64°; C2-S3-C4-C5 -112°; C7-C8-C9-F10 150°", "energy_above_the_lowest_kj_per_mol": 0.38}
{"conformer": "4", "shape": "H14-N1-C2-S3 60°; N1-C2-S3-C4 -178°; C2-S3-C4-C5 -111°; C7-C8-C9-F10 31°", "energy_above_the_lowest_kj_per_mol": 7.08}
{"conformer": "5", "shape": "H14-N1-C2-S3 61°; N1-C2-S3-C4 178°; C2-S3-C4-C5 -84°; C7-C8-C9-F10 -85°", "energy_above_the_lowest_kj_per_mol": 7.12}

**NCSc1ccnc2cccnc12**

{"conformer": "1", "shape": "H14-N1-C2-S3 61°; N1-C2-S3-C4 101°; C2-S3-C4-C5 141°; hydrogen bond N1-H···N12 2.21 Å", "energy_above_the_lowest_kj_per_mol": 0.00}
{"conformer": "2", "shape": "H14-N1-C2-S3 -71°; N1-C2-S3-C4 49°; C2-S3-C4-C5 -146°", "energy_above_the_lowest_kj_per_mol": 1.94}
{"conformer": "3", "shape": "H14-N1-C2-S3 -56°; N1-C2-S3-C4 155°; C2-S3-C4-C5 -140°", "energy_above_the_lowest_kj_per_mol": 8.86}
{"conformer": "4", "shape": "H14-N1-C2-S3 -169°; N1-C2-S3-C4 -109°; C2-S3-C4-C5 -139°", "energy_above_the_lowest_kj_per_mol": 12.05}
{"conformer": "5", "shape": "H14-N1-C2-S3 164°; N1-C2-S3-C4 153°; C2-S3-C4-C5 -139°", "energy_above_the_lowest_kj_per_mol": 17.74}

**NCSc1cnc(C#CC#Cc2nnsn2)nc1O**

{"conformer": "1", "shape": "H20-N1-C2-S3 -69°; N1-C2-S3-C4 -80°; C2-S3-C4-C5 -126°; N17-C18-O19-H25 167°; hydrogen bond O19-H···N1 1.74 Å", "energy_above_the_lowest_kj_per_mol": 0.00}
{"conformer": "2", "shape": "H20-N1-C2-S3 54°; N1-C2-S3-C4 63°; C2-S3-C4-C5 -119°; N17-C18-O19-H25 -2°", "energy_above_the_lowest_kj_per_mol": 4.33}
{"conformer": "3", "shape": "H20-N1-C2-S3 58°; N1-C2-S3-C4 -103°; C2-S3-C4-C5 -132°; N17-C18-O19-H25 -1°", "energy_above_the_lowest_kj_per_mol": 6.74}
{"conformer": "4", "shape": "H20-N1-C2-S3 57°; N1-C2-S3-C4 65°; C2-S3-C4-C5 -92°; N17-C18-O19-H25 -176°", "energy_above_the_lowest_kj_per_mol": 7.39}
{"conformer": "5", "shape": "H20-N1-C2-S3 58°; N1-C2-S3-C4 -176°; C2-S3-C4-C5 121°; N17-C18-O19-H25 1°", "energy_above_the_lowest_kj_per_mol": 9.62}

**NCSc1cnc2cnsc2c1**

{"conformer": "1", "shape": "H13-N1-C2-S3 -56°; N1-C2-S3-C4 -66°; C2-S3-C4-C5 -72°", "energy_above_the_lowest_kj_per_mol": 0.00}
{"conformer": "2", "shape": "H13-N1-C2-S3 55°; N1-C2-S3-C4 75°; C2-S3-C4-C5 159°", "energy_above_the_lowest_kj_per_mol": 5.13}
{"conformer": "3", "shape": "H13-N1-C2-S3 -61°; N1-C2-S3-C4 -178°; C2-S3-C4-C5 74°", "energy_above_the_lowest_kj_per_mol": 6.48}
{"conformer": "4", "shape": "H13-N1-C2-S3 -175°; N1-C2-S3-C4 -78°; C2-S3-C4-C5 23°", "energy_above_the_lowest_kj_per_mol": 9.10}

**NCSc1ncc(CNc2ccccc2)cc1NN**

{"conformer": "1", "shape": "H20-N1-C2-S3 63°; N1-C2-S3-C4 -74°; C2-S3-C4-N5 10°; C6-C7-C8-N9 -118°; C7-C8-N9-C10 175°", "energy_above_the_lowest_kj_per_mol": 0.00}
{"conformer": "2", "shape": "H20-N1-C2-S3 56°; N1-C2-S3-C4 74°; C2-S3-C4-N5 -12°; C6-C7-C8-N9 -19°; C7-C8-N9-C10 -81°", "energy_above_the_lowest_kj_per_mol": 2.00}
{"conformer": "3", "shape": "H20-N1-C2-S3 54°; N1-C2-S3-C4 66°; C2-S3-C4-N5 8°; C6-C7-C8-N9 -20°; C7-C8-N9-C10 -61°", "energy_above_the_lowest_kj_per_mol": 3.34}
{"conformer": "4", "shape": "H20-N1-C2-S3 76°; N1-C2-S3-C4 -80°; C2-S3-C4-N5 14°; C6-C7-C8-N9 -120°; C7-C8-N9-C10 174°", "energy_above_the_lowest_kj_per_mol": 14.41}
{"conformer": "5", "shape": "H20-N1-C2-S3 62°; N1-C2-S3-C4 176°; C2-S3-C4-N5 16°; C6-C7-C8-N9 -26°; C7-C8-N9-C10 -82°", "energy_above_the_lowest_kj_per_mol": 15.34}